**Electron affinities of radicals (computed, isolated molecules, 298.15 K, ±0.02 eV)**

{"radical": "[C]#CCCC(=NCCC=C)OC", "anion": "[C-]#CCCC(=NCCC=C)OC", "electron_affinity_ev": 3.212}
{"radical": "[C]#CCCC(=NC[Si](C)(C)C)OC", "anion": "[C-]#CCCC(=NC[Si](C)(C)C)OC", "electron_affinity_ev": 3.277}